Proton affinities, computed (isolated molecules, 298.15 K, from a machine-learned potential, ±2 kJ/mol)

CN(C)C(N)C(=O)NCCO

| ion formed | atom | proton affinity (kJ/mol) |
| --- | --- | --- |
| C[NH+](C)C(N)C(=O)NCCO | N | 977.8 |
| CN(C)C(N)C(=[OH+])NCCO | O | 952.8 |
| CN(C)C([NH3+])C(=O)NCCO | N | 944.1 |

CC(S)CCc1ccccc1

| ion formed | atom | proton affinity (kJ/mol) |
| --- | --- | --- |
| CC([SH2+])CCc1ccccc1 | S | 842.9 |